A distorted molecule, calculated positions (Å) and forces (kcal/mol/Å, ±0.2). Atoms in the order of the SMILES, hydrogens last

## NC(=O)[C@@H](CC=O)CCCl

Energy above the relaxed shape: 156.4 kcal/mol

N1: at (1.168, 1.281, 1.597); force (72.7, -2.6, -53.1)
C2: at (1.024, 0.102, 0.541); force (271.5, 33.6, 153.4)
O3: at (2.078, -0.761, 0.555); force (-136.4, 100.7, -13.0)
C4: at (-0.178, 0.054, -0.103); force (-55.2, 38.8, 7.9)
C5: at (-0.046, 0.689, -1.485); force (-32.1, -43.9, -15.9)
C6: at (-0.014, 2.145, -1.425); force (-75.0, 55.3, -130.1)
O7: at (-0.288, 2.867, -0.544); force (7.2, 29.0, 92.3)
C8: at (-0.299, -1.383, -0.111); force (-177.8, -121.6, -137.7)
C9: at (-0.889, -2.215, 1.004); force (176.7, 190.1, 86.4)
Cl10: at (-2.147, -1.435, 1.819); force (-36.9, 10.6, 16.6)
H11: at (2.313, 1.487, 1.778); force (-96.7, -23.9, -16.1)
H12: at (0.730, 2.222, 1.292); force (16.5, -51.6, 7.3)
H13: at (-0.887, 0.674, 0.610); force (17.8, -36.3, -41.0)
H14: at (0.881, 0.397, -1.985); force (-5.8, -12.9, -3.0)
H15: at (-1.004, 0.303, -2.097); force (51.0, 27.1, 21.8)
H16: at (-0.283, 2.799, -2.469); force (39.0, -52.0, 27.9)
H17: at (0.289, -1.977, -0.881); force (1.5, 23.8, 37.4)
H18: at (-1.415, -1.535, -0.766); force (52.4, 16.3, 12.7)
H19: at (0.164, -2.139, 1.754); force (-65.0, -8.3, -21.8)
H20: at (-0.931, -3.152, 0.977); force (-25.3, -172.2, -31.9)